## Conformers of C#COc1c(C)c([N+](=O)[O-])c(O)c(C)c1[C@@H](O)C=C (calculated, isolated molecules, atoms numbered as in the SMILES, hydrogens last, ±0.004 eV)

conformer: shape, energy above the lowest (eV)
1: C2-O3-C4-C5 68°; C5-C7-N8-O9 -26°; C7-C11-O12-H24 11°; C13-C15-C16-O17 124°; C15-C16-O17-H29 63°; hydrogen bond O12-H···O10 1.71 Å, 0.000
2: C2-O3-C4-C5 -85°; C5-C7-N8-O9 25°; C7-C11-O12-H24 -10°; C13-C15-C16-O17 -49°; C15-C16-O17-H29 -68°; hydrogen bond O12-H···O10 1.72 Å, 0.034
3: C2-O3-C4-C5 77°; C5-C7-N8-O9 -26°; C7-C11-O12-H24 10°; C13-C15-C16-O17 -49°; C15-C16-O17-H29 -174°; hydrogen bond O12-H···O10 1.72 Å, 0.055
4: C2-O3-C4-C5 95°; C5-C7-N8-O9 -156°; C7-C11-O12-H24 -11°; C13-C15-C16-O17 -50°; C15-C16-O17-H29 -172°; hydrogen bond O12-H···O9 1.72 Å, 0.067
5: C2-O3-C4-C5 -77°; C5-C7-N8-O9 154°; C7-C11-O12-H24 12°; C13-C15-C16-O17 129°; C15-C16-O17-H29 76°; hydrogen bond O12-H···O9 1.71 Å, 0.070